Distorted molecules, calculated positions (Å), displacements from the relaxed shape (Å), forces (kcal/mol/Å, ±0.2) and work on the way back, half of force times distance (kcal/mol). Atoms in the order of the SMILES, hydrogens last

## C#C/C=C\CC=C

atom x y z dx dy dz Fx Fy Fz work
C1 -1.326 -2.451 1.909 0.011 -0.002 0.023 3.9 -2.5 -11.5 0.1
C2 -0.508 -2.227 1.026 -0.023 -0.046 -0.046 -76.0 -9.3 78.0 0.7
C3 0.482 -1.870 0.203 -0.057 0.027 0.082 139.6 -36.2 -103.4 8.7
C4 0.667 -0.808 -0.616 0.071 -0.039 -0.013 -131.3 20.0 72.8 5.5
C5 -0.416 0.312 -0.554 -0.036 -0.051 -0.036 41.5 32.0 17.3 1.9
C6 0.351 1.644 0.009 0.063 0.030 0.032 -78.0 -80.2 -88.4 5.1
C7 0.418 2.680 -0.780 -0.029 -0.038 -0.029 24.6 37.4 -10.1 0.9
H8 -2.086 -2.698 2.637 0.003 -0.016 0.038 11.8 3.3 -11.4 0.2
H9 1.322 -2.695 -0.035 0.020 -0.042 -0.029 -42.7 35.5 24.2 1.5
H10 1.393 -0.624 -1.281 -0.031 0.024 0.010 66.0 -0.6 -46.4 1.3
H11 -1.191 0.046 0.221 0.005 -0.038 0.072 11.5 4.2 -30.0 1.1
H12 -0.787 0.590 -1.594 0.016 0.035 -0.087 2.7 -13.0 34.2 1.7
H13 0.638 1.559 0.974 -0.037 -0.020 -0.015 27.7 3.1 64.3 1.0
H14 0.085 2.763 -1.821 0.010 -0.013 -0.055 -0.8 -8.5 13.7 0.3
H15 0.980 3.509 -0.390 0.034 -0.080 -0.037 -0.7 14.7 -3.5 0.5

Sum of the work: 30.6 kcal/mol. Energy above the relaxed shape: 31.5 kcal/mol

## CC(C)(C)COB(O)O

atom x y z dx dy dz Fx Fy Fz work
C1 -1.409 1.239 -0.521 -0.032 -0.003 -0.006 38.2 9.8 -7.6 0.6
C2 -0.306 0.824 0.466 -0.033 -0.010 0.011 31.3 -3.1 -31.7 0.7
C3 -0.759 1.006 1.863 -0.014 -0.020 -0.030 34.2 46.0 29.3 1.1
C4 0.974 1.643 0.217 -0.007 -0.023 0.015 -4.4 29.1 10.4 0.2
C5 0.065 -0.654 0.268 0.016 -0.010 -0.003 -5.5 10.5 3.3 0.1
O6 0.506 -0.904 -1.044 0.012 -0.018 0.008 -1.6 9.2 -2.1 0.1
B7 0.803 -2.152 -1.461 0.002 -0.006 0.005 4.1 -23.2 5.8 -0.1
O8 1.211 -2.282 -2.751 -0.007 -0.003 0.004 -0.2 3.5 -1.4 0.0
O9 0.743 -3.305 -0.673 0.025 -0.037 0.006 -7.6 21.8 10.0 0.5
H10 -1.611 2.300 -0.391 0.007 0.003 -0.003 -4.4 0.7 1.3 0.0
H11 -2.284 0.668 -0.350 0.002 0.003 -0.014 -23.5 -11.9 2.0 0.1
H12 -1.060 1.098 -1.556 0.005 0.019 -0.010 -5.0 -1.5 8.4 0.1
H13 -1.597 0.440 2.077 0.042 0.006 -0.021 -42.9 -25.6 10.4 1.1
H14 -0.992 2.083 2.050 -0.005 0.010 -0.024 1.1 -18.4 -3.0 0.1
H15 0.018 0.738 2.606 -0.011 0.004 0.001 -5.4 1.3 -9.7 0.0
H16 1.356 1.504 -0.787 0.007 -0.008 0.023 -0.7 -1.0 -3.4 0.0
H17 0.778 2.742 0.371 0.017 0.016 0.038 1.2 -22.6 -5.7 0.3
H18 1.782 1.404 0.924 0.007 0.007 0.022 -7.2 -4.6 -2.9 0.1
H19 -0.839 -1.214 0.465 0.012 0.020 -0.014 -7.0 -11.9 3.8 0.2
H20 0.847 -0.936 0.981 0.018 -0.003 -0.005 -1.9 0.9 1.7 0.0
H21 1.425 -3.187 -2.962 0.010 0.005 0.003 0.5 -3.9 -0.8 0.0
H22 0.432 -3.118 0.231 0.008 -0.016 0.016 6.7 -5.3 -18.1 0.1

Sum of the work: 5.2 kcal/mol. Energy above the relaxed shape: 5.1 kcal/mol

## C#CBCC=O

atom x y z dx dy dz Fx Fy Fz work
C1 0.832 -0.058 2.416 0.012 -0.067 -0.035 3.9 15.4 7.1 0.6
C2 0.779 -0.394 1.239 0.030 -0.008 -0.067 -0.5 26.9 73.0 2.6
B3 0.635 -0.855 -0.116 -0.015 0.042 0.001 1.9 -33.9 -62.8 0.8
C4 -0.147 -0.064 -1.293 -0.030 0.038 -0.065 9.4 -55.0 52.2 2.9
C5 -1.166 0.776 -0.710 0.019 -0.044 0.017 -89.3 31.7 -42.3 1.9
O6 -2.374 0.758 -1.020 -0.025 0.030 0.009 44.2 -16.0 14.6 0.7
H7 0.890 0.404 3.418 0.004 0.053 -0.038 -2.5 -18.0 -28.0 0.0
H8 1.177 -1.925 -0.359 -0.036 -0.020 0.040 -8.3 14.6 -2.5 0.0
H9 -0.461 -0.786 -2.015 0.041 -0.048 0.008 -13.2 -3.0 -11.7 0.2
H10 0.623 0.512 -1.689 -0.061 -0.007 -0.027 34.2 31.0 -20.6 0.9
H11 -0.902 1.627 -0.114 -0.054 0.024 -0.088 20.1 6.3 20.9 1.4

Sum of the work: 12.0 kcal/mol. Energy above the relaxed shape: 11.9 kcal/mol

## N=C(O)C[SiH3]

atom x y z dx dy dz Fx Fy Fz work
N1 -1.502 1.509 0.423 0.004 0.046 0.094 -78.7 -33.1 -64.9 4.0
C2 -0.342 1.072 0.227 -0.037 -0.011 0.049 21.2 4.5 -1.8 0.5
O3 0.632 1.575 1.041 -0.022 -0.021 0.060 35.6 -59.8 -48.9 1.2
C4 0.163 0.089 -0.790 -0.089 0.017 -0.022 91.5 26.9 78.9 4.7
Si5 0.448 -1.567 -0.036 -0.018 0.047 -0.081 15.9 -18.9 48.4 2.5
H6 -2.186 1.035 -0.369 -0.067 0.037 -0.038 47.2 35.5 60.9 2.1
H7 0.235 2.226 1.544 0.035 0.021 -0.031 -31.4 46.5 39.0 0.7
H8 1.210 0.398 -1.067 -0.016 -0.010 0.061 -26.8 -0.9 -5.7 0.0
H9 -0.445 -0.084 -1.558 -0.032 -0.050 0.067 -56.0 -0.8 -75.0 1.6
H10 0.999 -2.575 -0.953 0.005 -0.015 0.004 0.2 3.1 -6.0 0.0
H11 1.405 -1.477 1.188 0.006 0.048 0.007 -16.6 0.0 -24.3 0.1
H12 -0.847 -2.045 0.476 0.001 0.046 -0.042 -2.2 -3.0 -0.6 0.1

Sum of the work: 17.4 kcal/mol. Energy above the relaxed shape: 18.1 kcal/mol